**Computed geometry (isolated molecules, Å, at the energy minimum)**

29
C13H15Cl
C -2.85 -1.68 -1.15
C 0.95 -0.67 2.49
H 1.88 -1.16 2.24
H 0.33 -2.46 -0.35
H -1.27 1.22 -1.83
C 0.51 0.45 1.59
H -1.93 -3.47 -0.41
C -0.51 -1.87 -0.69
H 1.81 -0.76 -1.17
H 0.19 -1.30 2.93
H 2.01 1.21 3.03
C -2.67 -0.37 -1.55
C 1.34 0.79 0.39
H 1.73 2.96 -0.11
C -1.77 -2.44 -0.72
H 0.05 2.42 -0.26
C 1.09 0.03 -0.96
C 1.35 1.37 -1.68
C -0.29 -0.55 -1.08
H 2.39 1.44 -1.98
Cl -4.43 -2.38 -1.18
C -1.39 0.19 -1.51
H -3.52 0.21 -1.88
H 0.72 1.61 -2.54
C 1.03 0.76 2.96
H 2.39 0.70 0.65
H 0.33 1.09 3.71
H -0.56 0.55 1.45
C 1.09 2.12 -0.36

Structure: Clc1ccc([C@H]2CC[C@H]2C2CC2)cc1

29
C13H15Cl
C 0.18 1.44 2.27
C 0.27 1.07 0.15
H -0.13 3.18 0.85
H 2.26 -2.20 3.09
H 1.34 0.80 -2.33
Cl -2.40 -0.93 -4.86
H 2.36 -2.54 0.60
H -0.43 1.38 3.16
C 1.39 -1.93 2.50
H -1.49 2.05 0.99
H -2.30 0.21 -0.17
C -1.63 -0.36 -3.42
H -3.39 -0.61 -2.23
C -2.35 -0.30 -2.24
C -0.40 2.15 1.03
C 0.33 0.16 1.40
C -0.39 0.57 -1.10
C 0.31 0.50 -2.30
C 1.50 -0.74 1.59
C -1.73 0.17 -1.09
H -0.60 -0.42 1.46
H 0.25 -0.02 -4.40
C 1.45 -2.13 1.02
H 1.29 1.39 -0.09
H 2.46 -0.24 1.56
H 0.44 -2.09 2.99
H 0.55 -2.42 0.51
C -0.30 0.03 -3.47
H 1.16 1.84 2.52

Structure: Clc1ccc([C@H]2CC[C@@H]2C2CC2)cc1

32
C14H17Cl
C 0.11 -0.02 -1.67
H -1.22 -0.95 0.56
C 3.55 -0.38 0.88
H -0.41 1.92 1.25
C 1.65 -1.40 -0.18
C -0.61 0.89 1.55
H -0.69 -2.06 -1.49
H -2.87 -0.86 -1.58
C -1.99 -0.37 -1.98
H -3.50 -0.19 1.18
C -1.88 0.79 2.43
H -2.26 0.17 -2.89
H 2.99 -2.43 1.16
C 2.75 -1.50 0.67
H 3.91 1.68 0.41
H -0.49 -1.58 -3.18
H -1.86 -0.09 3.06
H -3.07 1.47 0.72
H -2.14 1.65 3.03
C -0.71 -1.22 -2.18
Cl 4.92 -0.50 1.94
C 2.17 0.90 -0.60
C -2.69 0.54 1.14
C -1.37 0.13 0.44
C -1.19 0.53 -1.00
H 1.03 -2.27 -0.34
H -1.34 1.61 -1.10
H 0.36 0.63 -2.51
H 1.95 1.84 -1.09
C 1.34 -0.20 -0.82
H 0.31 0.45 1.93
C 3.27 0.82 0.25

Structure: Clc1ccc([C@H]2CC[C@H]2C2CCC2)cc1

32
C14H17Cl
H -1.63 -2.01 -1.99
C -0.11 -1.05 -0.77
C 1.57 3.14 -0.31
H -1.88 0.16 -0.50
C -0.28 1.56 -0.40
C 0.87 3.89 0.63
C -0.88 0.29 -0.92
H -0.06 -2.05 -2.80
C -0.95 2.33 0.54
H -0.08 0.45 -2.95
C 0.99 1.98 -0.81
H -0.34 -3.28 2.72
C -0.39 3.50 1.06
H 1.13 -0.81 1.65
H 2.54 3.46 -0.63
H -1.85 0.29 -2.97
C -0.69 -1.48 -2.13
H 1.54 1.40 -1.54
C 0.44 -3.18 0.68
C 0.50 -2.84 2.19
C -0.36 -1.87 0.46
C -0.94 0.01 -2.44
H -0.92 4.09 1.79
H 0.97 -0.85 -0.87
H -0.02 -4.11 0.38
H -1.93 2.02 0.88
H -0.45 -0.79 2.46
C 0.21 -1.37 1.81
Cl 1.58 5.33 1.27
H -1.43 -2.07 0.56
H 1.42 -3.06 2.72
H 1.43 -3.10 0.22

Structure: Clc1ccc([C@H]2CC[C@@H]2C2CCC2)cc1

31
C15H14ClN
H 2.45 1.62 1.73
H -0.63 -0.90 3.83
C -2.54 0.43 1.37
H 0.47 2.54 -0.24
H 3.52 0.14 -0.58
Cl -3.43 -1.04 3.45
H 2.34 -0.58 0.53
C -1.09 -1.19 -3.24
H 1.14 0.18 2.51
C -1.54 1.04 0.64
H -3.57 0.49 1.07
H -1.59 -1.06 -4.19
C 2.55 0.28 -0.10
C -0.20 -0.24 -2.78
H -0.00 0.65 -3.37
C -0.77 -2.49 -1.41
H 0.59 -1.81 0.10
C 2.30 1.60 0.66
C 0.84 1.59 0.13
C 1.36 0.63 -1.01
H 2.85 2.42 0.21
C 0.12 0.26 2.18
H -1.01 -3.41 -0.88
C 0.14 -1.60 -0.86
H -1.80 1.58 -0.26
C -2.20 -0.27 2.52
N -1.38 -2.32 -2.58
C 0.44 -0.42 -1.55
C -0.19 0.97 1.02
C -0.88 -0.36 2.93
H 1.70 1.25 -1.83

Structure: Clc1ccc([C@H]2CC[C@H]2c2ccncc2)cc1

18
C6H6F6
H -1.33 0.56 -1.35
C -0.54 0.04 -0.80
H 0.81 -1.33 1.10
C 0.69 0.12 -1.67
H -0.77 -1.43 1.92
C -0.24 -1.07 1.04
F 1.82 1.12 0.97
F 1.11 1.38 -1.82
F 1.71 -0.59 -1.19
H -0.36 -2.20 -0.91
H -1.91 -1.59 -0.30
C 0.55 1.43 1.23
H -1.41 0.76 1.02
C -0.84 -1.41 -0.34
C -0.43 0.42 0.70
F 0.43 1.51 2.56
F 0.31 2.65 0.73
F 0.41 -0.36 -2.89

Structure: FC(F)(F)[C@H]1CC[C@H]1C(F)(F)F